## Conformers of CCCC(=O)SCC(=O)OC (computed, gas phase, atoms numbered as in the SMILES, hydrogens last, machine-learned potential, ±0.4 kJ/mol)

conformer	shape	energy above the lowest (kJ/mol)
1	C1-C2-C3-C4 57°; C2-C3-C4-O5 -106°; C3-C4-S6-C7 -175°; C4-S6-C7-C8 65°; S6-C7-C8-O9 20°	0.00
2	C1-C2-C3-C4 -68°; C2-C3-C4-O5 -30°; C3-C4-S6-C7 175°; C4-S6-C7-C8 -64°; S6-C7-C8-O9 -23°	0.79
3	C1-C2-C3-C4 -179°; C2-C3-C4-O5 -3°; C3-C4-S6-C7 178°; C4-S6-C7-C8 -65°; S6-C7-C8-O9 -22°	2.51
4	C1-C2-C3-C4 59°; C2-C3-C4-O5 -99°; C3-C4-S6-C7 -175°; C4-S6-C7-C8 63°; S6-C7-C8-O9 -162°	4.19